**Computed tautomers (gas phase, 298.15 K, machine-learned potential, ±0.5 kcal/mol)**

{"tautomer_a": "CC(=O)c1cccc(F)c1", "tautomer_b": "C=C(O)c1cccc(F)c1", "delta_h_a_to_b_kcal_per_mol": 12.1, "delta_g_a_to_b_kcal_per_mol": 12.4, "b_at_equilibrium": "<1"}